Computed conformers of NN[C@@]12CCC[C@H]1CNCC[C@@H](Br)N2 (isolated molecules, atoms numbered as in the SMILES, hydrogens last, ±0.1 kcal/mol):

| conformer | shape | relative energy (kcal/mol) |
| --- | --- | --- |
| 1 | H15-N1-N2-C3 -150°; N1-N2-C3-C4 73° | 0.00 |
| 2 | H15-N1-N2-C3 -15°; N1-N2-C3-C4 170°; hydrogen bond N1-H···N14 2.23 Å | 0.84 |
| 3 | H15-N1-N2-C3 157°; N1-N2-C3-C4 66° | 1.33 |
| 4 | H15-N1-N2-C3 -148°; N1-N2-C3-C4 -178° | 3.04 |